Reaction enthalpies from bond strengths (calculated, isolated molecules, 298.15 K, bond dissociation enthalpies in kcal/mol, ±0.6 kcal/mol):

COC(=O)c1cnc(C=O)cn1 + OO -> O=CO + COC(=O)c1cnc(O)cn1
Broken: C-C in COC(=O)c1cnc(C=O)cn1 92.6, O-O in OO 50.1
Formed: C-O in O=CO 109.2, C-O in COC(=O)c1cnc(O)cn1 115.3
ΔH = 142.7 - 224.5 = -81.8 kcal/mol

COC(=O)c1cnc(Cc2ccccc2)cn1 + ClCl -> Clc1cnc(Cc2ccccc2)cn1 + COC(=O)Cl
Broken: C-C in COC(=O)c1cnc(Cc2ccccc2)cn1 100.2, Cl-Cl in ClCl 57.8
Formed: C-Cl in Clc1cnc(Cc2ccccc2)cn1 92.5, C-Cl in COC(=O)Cl 86.0
ΔH = 158.0 - 178.5 = -20.5 kcal/mol